Calculated positions (Å), relaxed molecules. Atoms in no particular order

20
C6H10O3S
O 0.530 1.673 -0.400
H 2.498 1.505 -1.912
H 0.156 0.952 -0.944
H -3.069 -2.335 -1.541
C -0.448 0.152 1.639
H -0.518 0.864 2.456
O -0.852 -0.526 -1.418
H -3.379 -2.402 0.214
C 1.379 1.110 0.526
O 0.783 -0.066 1.115
C 3.114 0.924 -1.241
H 3.305 0.066 0.675
H -2.491 -0.398 1.577
H 4.072 0.578 -1.598
C 2.698 0.643 -0.012
C -1.504 -0.497 1.149
H -3.533 -0.846 -0.673
S -1.260 -1.461 -0.328
H 1.520 1.855 1.318
C -3.001 -1.791 -0.603

Bonds of each atom but hydrogen, with their lengths:
O1: H3 0.978, C9 1.377
C5: H6 1.086, O10 1.356, C16 1.333
O7: S18 1.493
C9: O1 1.377, O10 1.444, C15 1.499, H19 1.096
O10: C5 1.356, C9 1.444
C11: H2 1.080, H14 1.079, C15 1.328
C15: C9 1.499, C11 1.328, H12 1.083
C16: C5 1.333, H13 1.080, S18 1.781
S18: O7 1.493, C16 1.781, C20 1.793
C20: H4 1.086, H8 1.088, H17 1.087, S18 1.793

Double bonds: C5=C16, O7=S18, C11=C15

SMILES: C=C[C@@H](O)O/C=C\[S@@](C)=O

Atoms in the order of the SMILES: C11, C15, C9, O1, O10, C5, C16, S18, C20, O7


16
C5H9FO
H 0.133 2.173 1.058
O -0.525 -2.413 0.969
H 0.706 2.031 -0.606
C -0.806 -0.202 -1.267
C -0.122 1.804 0.065
H -0.998 2.349 -0.283
H -1.037 -1.264 -1.249
H 1.455 -2.467 1.284
H 1.225 0.023 1.514
C 0.823 -0.454 0.614
C -0.392 0.304 0.098
F 0.237 -0.015 -2.176
H 1.636 -0.432 -0.116
C 0.564 -1.889 0.978
H -1.663 0.355 -1.645
H -1.234 0.099 0.763

Bonds of each atom but hydrogen, with their lengths:
O2: C14 1.209
C4: H7 1.087, C11 1.513, F12 1.396, H15 1.090
C5: H1 1.090, H3 1.090, H6 1.089, C11 1.524
C10: H9 1.095, C11 1.522, H13 1.093, C14 1.503
C11: C4 1.513, C5 1.524, C10 1.522, H16 1.092
F12: C4 1.396
C14: O2 1.209, H8 1.105, C10 1.503

Double bond: O2=C14

SMILES: C[C@@H](CF)CC=O

Atoms in the order of the SMILES: C5, C11, C4, F12, C10, C14, O2


23
C7H12O4
C -1.546 1.313 -1.894
H 0.181 1.302 -3.286
C 0.173 -0.190 0.616
C 0.597 0.408 -0.720
H -1.709 0.034 0.291
H 0.531 -3.591 3.231
C 0.657 -1.977 2.311
O -1.144 -0.696 0.560
H -0.282 2.394 -0.438
H 0.953 -2.162 0.212
H 0.144 0.417 2.432
H 1.636 0.729 -0.634
C -0.267 1.568 -1.134
C 1.037 -1.396 0.978
H -0.413 2.968 -2.854
C -0.360 1.923 -2.588
H -2.396 1.949 -1.696
O 0.766 -3.314 2.336
H 2.079 -1.078 1.043
O 0.321 -1.341 3.280
H -1.787 0.287 -2.133
O 0.282 0.831 1.568
H 0.547 -0.376 -1.478

Bonds of each atom but hydrogen, with their lengths:
C1: C13 1.509, C16 1.503, H17 1.080, H21 1.081
C3: C4 1.524, O8 1.412, C14 1.527, O22 1.400
C4: C3 1.524, H12 1.091, C13 1.504, H23 1.092
C7: C14 1.503, O18 1.342, O20 1.207
O8: C3 1.412, H5 0.962
C13: C1 1.509, C4 1.504, H9 1.080, C16 1.500
C14: C3 1.527, C7 1.503, H10 1.087, H19 1.091
C16: C1 1.503, H2 1.080, C13 1.500, H15 1.080
O18: H6 0.966, C7 1.342
O20: C7 1.207
O22: C3 1.400, H11 0.968

Double bond: C7=O20

SMILES: O=C(O)CC(O)(O)CC1CC1

Atoms in the order of the SMILES: O20, C7, O18, C14, C3, O22, O8, C4, C13, C16, C1


26
C12H10BrNO2
C 1.095 0.408 0.010
H -0.475 -1.673 -0.865
C -1.353 -0.066 0.276
C -3.748 -0.259 0.639
O -6.003 -1.697 0.227
C 5.888 1.543 -0.357
C -2.568 -1.960 -0.626
Br 6.391 0.091 -1.441
C -0.129 0.699 0.494
N -4.992 -2.171 -0.270
H 2.116 2.101 0.894
H 4.488 2.633 0.694
H -2.542 1.346 1.371
C 4.639 1.755 0.075
C 2.256 1.220 0.276
C -1.384 -1.268 -0.445
C 3.486 0.934 -0.201
H 1.247 -0.466 -0.612
C -2.552 0.420 0.812
C -3.735 -1.441 -0.081
H 6.713 2.194 -0.116
H 3.628 0.054 -0.816
H -4.675 0.110 1.047
O -4.952 -3.210 -0.914
H -2.605 -2.886 -1.178
H -0.236 1.588 1.107

Bonds of each atom but hydrogen, with their lengths:
C1: C9 1.348, C15 1.442, H18 1.083
C3: C9 1.460, C16 1.402, C19 1.400
C4: C19 1.386, C20 1.384, H23 1.078
O5: N10 1.222
C6: Br8 1.881, C14 1.338, H21 1.078
C7: C16 1.383, C20 1.389, H25 1.079
Br8: C6 1.881
C9: C1 1.348, C3 1.460, H26 1.085
N10: O5 1.222, C20 1.466, O24 1.223
C14: C6 1.338, H12 1.085, C17 1.442
C15: C1 1.442, H11 1.085, C17 1.350
C16: H2 1.080, C3 1.402, C7 1.383
C17: C14 1.442, C15 1.350, H22 1.083
C19: C3 1.400, C4 1.386, H13 1.082
C20: C4 1.384, C7 1.389, N10 1.466
O24: N10 1.223

Double bonds: C1=C9, C6=C14, N10=O24, C15=C17
Aromatic bonds: C3:C16, C3:C19, C4:C19, C4:C20, C7:C16, C7:C20

SMILES: O=[N+]([O-])c1ccc(/C=C/C=C/C=C\Br)cc1

Atoms in the order of the SMILES: O24, N10, O5, C20, C7, C16, C3, C9, C1, C15, C17, C14, C6, Br8, C19, C4